Isomers (computed, isolated molecules, 298.15 K, ±0.9 kJ/mol)

**C4H11NO2S**

{"isomer": "CCCNS(C)(=O)=O", "relative_enthalpy_kj_per_mol": 39}
{"isomer": "CSCC(O)(O)CN", "relative_enthalpy_kj_per_mol": 0}

**C9H9N**

{"isomer": "C=C/C=N\\c1ccccc1", "relative_enthalpy_kj_per_mol": 12}
{"isomer": "C=C/C=N/c1ccccc1", "relative_enthalpy_kj_per_mol": 0}

**C7H9FO2**

{"isomer": "C=C(C)[C@@H](O)/C=C\\C(=O)F", "relative_enthalpy_kj_per_mol": 8}
{"isomer": "C=C(C)[C@@H](O)/C=C/C(=O)F", "relative_enthalpy_kj_per_mol": 0}

**C5H4F4O3**

{"isomer": "O=C1OC[C@@H](F)[C@H]1OC(F)(F)F", "relative_enthalpy_kj_per_mol": 1}
{"isomer": "O=C1OC[C@@H](F)[C@@H]1OC(F)(F)F", "relative_enthalpy_kj_per_mol": 0}